**Geometry and vibrations, computed (gas phase, Å, at the energy minimum)**

COc1cccc2ccc([N+](=O)[O-])cc12, C11H9NO3:

24
C11H9NO3
C -1.1225 -0.5695 0.4600
O -1.9882 -0.9417 -0.5102
H 1.5539 0.6090 3.0269
H -2.2418 -1.1852 2.1759
H -3.7611 -1.7408 -1.0007
C 0.8107 0.2810 2.3139
C -3.2084 -1.5275 -0.0927
C 0.0834 0.0327 -0.0109
C 2.2457 1.0623 0.4552
H 3.3725 1.6903 -1.2596
H -0.5428 -0.4382 3.7861
H -3.7780 -0.8376 0.5310
C 0.3194 0.2087 -1.3910
C 2.4714 1.2332 -0.8841
C 1.4890 0.7953 -1.7901
O 0.8740 0.5884 -4.0053
N 1.7309 0.9775 -3.2260
C 1.0531 0.4606 0.9297
O 2.7814 1.5104 -3.5561
H -3.0296 -2.4538 0.4548
C -0.3550 -0.3007 2.7308
H 2.9841 1.3894 1.1744
H -0.4069 -0.1118 -2.1195
C -1.3352 -0.7322 1.8075

Vibrational wavenumbers, cm⁻¹: 44, 79, 91, 140, 182, 192, 256, 263, 309, 334, 342, 428, 462, 490, 515, 547, 574, 596, 635, 649, 733, 749, 764, 798, 811, 850, 874, 886, 920, 946, 982, 992, 1027, 1088, 1105, 1152, 1156, 1184, 1202, 1220, 1235, 1263, 1305, 1370, 1382, 1404, 1425, 1472, 1478, 1504, 1507, 1517, 1549, 1590, 1636, 1649, 1678, 3028, 3099, 3166, 3186, 3191, 3203, 3226, 3239, 3248
Zero-point energy: 4.967 eV
Entropy at 298.15 K (vibrations below 60 cm^-1 counted as 60): 453.5 J/(mol K)
Rotational constants (GHz): 1.062, 0.430, 0.307

C/[N+]([O-])=C/Br, C2H4BrNO:

9
C2H4BrNO
O 0.0124 1.7414 -0.1041
H -0.9909 -1.1888 0.8466
C 0.8922 -0.3205 -0.6890
H 0.7292 -1.3778 -0.5053
Br -2.2260 0.8706 1.7175
C -0.9806 -0.1167 0.7821
H 0.7780 -0.0860 -1.7420
N -0.0902 0.4914 0.0440
H 1.8760 -0.0136 -0.3499

Vibrational wavenumbers, cm⁻¹: 147, 198, 212, 366, 556, 568, 636, 826, 968, 1102, 1146, 1207, 1398, 1446, 1477, 1492, 1605, 3076, 3178, 3178, 3271
Zero-point energy: 1.739 eV
Entropy at 298.15 K (vibrations below 60 cm^-1 counted as 60): 324.6 J/(mol K)
Rotational constants (GHz): 11.129, 1.586, 1.400

OCCC[C@@H](O)CO, C5H12O3:

20
C5H12O3
C -0.3347 -1.1202 0.5211
C -1.3908 -0.0661 0.8635
H 1.6380 -1.5191 -0.1560
H -2.1273 -0.5508 1.5097
H -2.9965 1.0995 0.0614
H 1.8548 0.3306 1.4843
O 0.6531 -0.3914 -1.5584
H -0.0176 -1.6003 1.4499
C 1.6162 0.5256 0.4359
O 2.7834 0.8642 -0.3092
C -2.1464 0.5315 -0.3142
C 0.9354 -0.6762 -0.1885
H -0.9551 0.7465 1.4483
H -0.6769 0.9175 -1.4930
H -2.5410 -0.2762 -0.9418
H 3.4674 0.2225 -0.1089
O -1.3814 1.4360 -1.0831
H 0.9650 1.3945 0.3763
H 1.4440 0.0354 -1.9075
H -0.7895 -1.9036 -0.0898

Vibrational wavenumbers, cm⁻¹: 64, 106, 145, 204, 230, 297, 302, 315, 373, 470, 499, 553, 588, 669, 789, 863, 870, 919, 986, 1009, 1055, 1076, 1106, 1133, 1149, 1195, 1222, 1259, 1293, 1314, 1356, 1390, 1394, 1408, 1411, 1418, 1458, 1475, 1477, 1491, 1510, 1513, 2978, 2995, 3029, 3035, 3040, 3072, 3083, 3091, 3131, 3703, 3774, 3842
Zero-point energy: 4.843 eV
Entropy at 298.15 K (vibrations below 60 cm^-1 counted as 60): 388.3 J/(mol K)
Rotational constants (GHz): 3.000, 1.306, 1.174

CC(=O)CSCBr, C4H7BrOS:

14
C4H7BrOS
H -1.9125 -0.2085 0.5174
C -0.6613 2.0840 -0.1191
C -0.0373 0.8836 0.5374
C -0.8405 -0.3970 0.5232
S -0.4901 -1.2781 -1.0203
H -1.5298 2.3996 0.4613
H -0.5717 -1.0333 1.3644
H 0.0573 2.8952 -0.1729
H 1.7871 -0.9450 -0.3326
Br 1.3577 -3.1786 0.6485
H -1.0117 1.8227 -1.1172
H 1.5920 -2.1768 -1.6182
C 1.1878 -1.7725 -0.6971
O 1.0728 0.9046 1.0249

Vibrational wavenumbers, cm⁻¹: 45, 58, 120, 136, 165, 237, 298, 381, 512, 566, 590, 719, 760, 805, 817, 904, 1007, 1040, 1140, 1171, 1221, 1237, 1284, 1397, 1436, 1457, 1475, 1487, 1764, 3043, 3071, 3106, 3115, 3141, 3167, 3188
Zero-point energy: 2.855 eV
Entropy at 298.15 K (vibrations below 60 cm^-1 counted as 60): 402.5 J/(mol K)
Rotational constants (GHz): 3.008, 0.697, 0.619

NC(=O)COC(=O)[C@@H](N)C(N)=O, C5H9N3O4:

21
C5H9N3O4
O 1.0929 0.7182 0.4957
H 0.4347 2.4162 1.4994
O -0.9325 0.5290 1.4769
H -0.0333 -2.4501 2.3281
H 1.1661 -1.7114 0.5480
C 0.1134 -1.4306 0.5737
H 0.1861 1.1239 -1.6130
N 0.1820 2.1349 -1.6206
C 0.0133 0.0496 0.9096
C 0.5598 2.8847 -0.5721
H -1.2163 -3.3728 -0.2721
H -1.4246 -1.7750 1.8321
H 2.0870 2.4500 0.8390
O -0.2057 -0.7810 -1.7286
N -0.6021 -2.2753 1.5119
C -0.4021 -1.6184 -0.8620
O 0.5403 4.1017 -0.5406
H -0.1741 2.6215 -2.4230
C 1.0620 2.1443 0.6556
N -1.0351 -2.7816 -1.0647
H -1.4118 -2.9776 -1.9732

Vibrational wavenumbers, cm⁻¹: 31, 51, 72, 84, 130, 185, 222, 262, 306, 324, 333, 359, 414, 473, 499, 514, 535, 551, 595, 630, 698, 727, 739, 786, 882, 893, 894, 989, 1037, 1059, 1113, 1120, 1137, 1202, 1231, 1298, 1322, 1374, 1388, 1422, 1430, 1471, 1594, 1654, 1674, 1753, 1769, 1803, 3093, 3109, 3174, 3494, 3502, 3580, 3590, 3692, 3729
Zero-point energy: 4.463 eV
Entropy at 298.15 K (vibrations below 60 cm^-1 counted as 60): 460.3 J/(mol K)
Rotational constants (GHz): 1.828, 0.576, 0.478